**Bonds broken and formed, computed (isolated molecules, 298.15 K, bond dissociation enthalpies in kcal/mol, machine-learned potential, ±0.6 kcal/mol)**

N#Cc1ccc(C=CCl)cc1 + CCl → CC=Cc1ccc(C#N)cc1 + ClCl; broken C-Cl in N#Cc1ccc(C=CCl)cc1 94.1, C-Cl in CCl 83.6; formed C-C in CC=Cc1ccc(C#N)cc1 102.0, Cl-Cl in ClCl 57.8; ΔH 177.7 - 159.8 = 17.9 kcal/mol